Computed reaction thermochemistry (gas phase, 298.15 K, ±0.6 kcal/mol)

reaction: ΔH (kcal/mol); Gibbs energy of reaction (kcal/mol); log10 K
C#Cc1cc(F)on1 + C = C#C + Cc1cc(F)on1: 2.3; 2.0; -1.5
C#Cc1cc(F)on1 + ClCl = C#Cc1noc(F)c1Cl + Cl: -22.3; -21.9; 16.1
C#Cc1cc(N)no1 + C = C#C + Cc1cc(N)no1: 3.1; 2.8; -2.0
C#Cc1cc(N)no1 + ClCl = C#Cc1onc(N)c1Cl + Cl: -25.6; -25.2; 18.5
C#Cc1cc(S)no1 + [H][H] = C=Cc1cc(S)no1: -45.3; -36.4; 26.7
C#Cc1cc(S)no1 + ClCl = C#Cc1onc(S)c1Cl + Cl: -24.5; -24.1; 17.7
C=Cc1cc(Br)no1 + BrBr = BrCC(Br)c1cc(Br)no1: -23.5; -12.1; 8.9
C=Cc1cc(Br)no1 + Cl = C=Cc1cc(Cl)no1 + Br: 1.0; 1.0; -0.8
C=Cc1cc(C#N)on1 + C=CC=C = N#Cc1cc(C2CC=CCC2)no1: -38.8; -24.2; 17.8
C=Cc1cc(C#N)on1 + C = C#N + C=Cc1cc(C)on1: 0.0; -0.7; 0.5
C=Cc1cc(C=C)on1 + O[N+](=O)[O-] = C=Cc1noc(C=C)c1[N+](=O)[O-] + O: -23.2; -22.0; 16.1
C=Cc1cc(C=C)on1 + Br = C=Cc1cc(C(C)Br)no1: -15.8; -5.2; 3.8
C=Cc1cc(CC)no1 + Cl = CCc1cc(CCCl)on1: -12.2; -2.0; 1.5
C=Cc1cc(CC)no1 + O = CCc1cc(CCO)on1: -7.4; 3.9; -2.9